A relaxed molecule, calculated positions (Å). Atoms in the order of the SMILES, hydrogens last

## CC(C)/C=C\c1ccc(N)cc1

27
CC(C)/C=C\c1ccc(N)cc1
C -0.661 0.915 3.282
C 0.194 0.904 2.016
C 1.629 1.315 2.346
C -0.407 1.828 0.998
C -0.703 1.566 -0.283
C -0.458 0.322 -1.030
C -1.402 -0.116 -1.963
C -1.218 -1.279 -2.695
C -0.060 -2.042 -2.531
N 0.108 -3.244 -3.222
C 0.903 -1.601 -1.622
C 0.706 -0.439 -0.890
H -0.705 1.921 3.703
H -0.240 0.253 4.039
H -1.680 0.592 3.071
H 0.201 -0.110 1.615
H 2.056 0.651 3.098
H 1.651 2.331 2.744
H 2.265 1.293 1.462
H -0.660 2.816 1.372
H -1.209 2.344 -0.844
H -2.305 0.463 -2.112
H -1.974 -1.599 -3.400
H -0.403 -3.297 -4.087
H 1.069 -3.514 -3.349
H 1.816 -2.170 -1.497
H 1.486 -0.106 -0.220

Double bond: C4=C5
Aromatic bonds: C6:C7, C6:C12, C7:C8, C8:C9, C9:C11, C11:C12

Angles: C1–C2–C3 110°, C1–C2–C4 109°, C3–C2–C4 111°, C2–C4–C5 128°, C4–C5–C6 128°, C5–C6–C7 119°, C5–C6–C12 123°, C7–C6–C12 117°, C6–C7–C8 122°, C7–C8–C9 120°, C8–C9–N10 121°, C8–C9–C11 118°, N10–C9–C11 121°, C9–C11–C12 121°, C6–C12–C11 121°

C4=C5 Z: C2 and C6 on the same side